**Calculated tautomeric equilibria (isolated molecules, 298.15 K, ±0.4 kcal/mol)**

tautomer A: tautomer B, ΔH (A to B) (kcal/mol), ΔG (A to B) (kcal/mol)
CC#CBC[N+](=O)[O-]: CC#CBC=[N+]([O-])O, 6.7, 6.9
CCC(=O)NCN: CC=C(O)NCN, 24.0, 24.7
CCC(=O)NCN: CCC(O)=NCN, 12.2, 12.8
CC(=O)CP: CC(O)=CP, 7.3, 8.0
CC(=O)CP: C=C(O)CP, 12.1, 12.6
CN(C)c1csc(S)n1: CN(C)c1csc(=S)[nH]1, -0.6, 0.0
C=CC(CC=O)C(=O)O: C=CC(C=CO)=C(O)O, 25.6, 25.9
C=CC(CC=O)C(=O)O: C=CC(C=CO)C(=O)O, 7.5, 8.3
C=CC(CC=O)C(=O)O: C=CC(CC=O)=C(O)O, 16.5, 17.5
CC(=O)OCC(N)CS: C=C(O)OCC(N)CS, 24.6, 26.3
Cc1ccnc(O)c1: Cc1cc[nH]c(=O)c1, 0.3, 0.6
CC#CCC(C)=O: CC#CC=C(C)O, 2.7, 3.4
CC#CCC(C)=O: C=C(O)CC#CC, 11.3, 11.9
NCCOC(=O)CS: NCCOC(O)C=S, 27.3, 27.4
NCCOC(=O)CS: NCCOC(O)=CS, 21.3, 21.6
CSc1cnc(O)cn1: CSc1c[nH]c(=O)cn1, 4.5, 4.4
ON=CC(F)(F)F: O=NCC(F)(F)F, 12.7, 12.3
O=C(CCO)C[N+](=O)[O-]: [O-][N+](O)=C=C(O)CCO, 46.0, 45.6
O=C(CCO)C[N+](=O)[O-]: O=[N+]([O-])C=C(O)CCO, 0.7, 1.5
O=C(CCO)C[N+](=O)[O-]: [O-][N+](O)=CC(O)=CCO, 14.6, 15.1
O=C(CCO)C[N+](=O)[O-]: O=[N+]([O-])CC(O)=CCO, 8.3, 8.2